**Conformers (computed, isolated molecules, atoms numbered as in the SMILES, hydrogens last, from a machine-learned potential, ±0.4 kJ/mol)**

**C=C/C(CC(C)C)=N\O**

| conformer | shape | ΔE (kJ/mol) |
| --- | --- | --- |
| 1 | C1-C2-C3-C4 7°; C2-C3-C4-C5 73°; C3-C4-C5-C6 -174°; C3-N8-O9-H22 -180° | 0.0 |
| 2 | C1-C2-C3-C4 0°; C2-C3-C4-C5 -172°; C3-C4-C5-C6 -166°; C3-N8-O9-H22 180° | 4.3 |
| 3 | C1-C2-C3-C4 1°; C2-C3-C4-C5 100°; C3-C4-C5-C6 -61°; C3-N8-O9-H22 179° | 5.2 |
| 4 | C1-C2-C3-C4 -7°; C2-C3-C4-C5 -92°; C3-C4-C5-C6 61°; C3-N8-O9-H22 -180° | 8.4 |

**CS(=O)(=O)c1cccc2ccncc12**

| conformer | shape | ΔE (kJ/mol) |
| --- | --- | --- |
| 1 | C1-S2-C5-C6 -108° | 0.0 |
| 2 | C1-S2-C5-C6 0° | 14.5 |

**CC(=O)[C@H]1CCCC[C@H](NS(=O)(=O)C2CC2)N1**

| conformer | shape | ΔE (kJ/mol) |
| --- | --- | --- |
| 1 | C1-C2-C4-C5 78°; C8-C9-N10-S11 140°; C9-N10-S11-O12 -56°; N10-S11-C14-C15 74°; hydrogen bond N17-H···O3 2.08 Å | 0.0 |
| 2 | C1-C2-C4-C5 42°; C8-C9-N10-S11 104°; C9-N10-S11-O12 -180°; N10-S11-C14-C15 149° | 10.6 |
| 3 | C1-C2-C4-C5 49°; C8-C9-N10-S11 80°; C9-N10-S11-O12 -143°; N10-S11-C14-C15 -31° | 12.2 |
| 4 | C1-C2-C4-C5 44°; C8-C9-N10-S11 135°; C9-N10-S11-O12 -59°; N10-S11-C14-C15 78° | 14.4 |
| 5 | C1-C2-C4-C5 49°; C8-C9-N10-S11 71°; C9-N10-S11-O12 11°; N10-S11-C14-C15 -149° | 17.0 |

**CC(=O)[C@H]1CCCC[C@@H](NS(=O)(=O)C2CC2)N1**

| conformer | shape | ΔE (kJ/mol) |
| --- | --- | --- |
| 1 | C1-C2-C4-C5 53°; C8-C9-N10-S11 -80°; C9-N10-S11-O12 156°; N10-S11-C14-C15 86°; hydrogen bond N17-H···O3 2.09 Å | 0.0 |
| 2 | C1-C2-C4-C5 83°; C8-C9-N10-S11 -87°; C9-N10-S11-O12 -144°; N10-S11-C14-C15 -165° | 0.9 |
| 3 | C1-C2-C4-C5 47°; C8-C9-N10-S11 -102°; C9-N10-S11-O12 150°; N10-S11-C14-C15 -81°; hydrogen bond N17-H···O3 2.10 Å | 2.1 |
| 4 | C1-C2-C4-C5 54°; C8-C9-N10-S11 -156°; C9-N10-S11-O12 -12°; N10-S11-C14-C15 151°; hydrogen bond N17-H···O3 2.10 Å | 2.4 |

**CC[C@H](N)[C@H]1CO1**

| conformer | shape | ΔE (kJ/mol) |
| --- | --- | --- |
| 1 | C1-C2-C3-N4 -64°; C2-C3-N4-H14 -174°; C2-C3-C5-C6 92° | 0.0 |
| 2 | C1-C2-C3-N4 61°; C2-C3-N4-H14 64°; C2-C3-C5-C6 96° | 2.4 |
| 3 | C1-C2-C3-N4 -176°; C2-C3-N4-H14 64°; C2-C3-C5-C6 89° | 2.5 |
| 4 | C1-C2-C3-N4 -66°; C2-C3-N4-H14 176°; C2-C3-C5-C6 -144° | 3.9 |
| 5 | C1-C2-C3-N4 -179°; C2-C3-N4-H14 54°; C2-C3-C5-C6 -153° | 4.5 |

**CC[C@H](N)[C@@H]1CO1**

| conformer | shape | ΔE (kJ/mol) |
| --- | --- | --- |
| 1 | C1-C2-C3-N4 -176°; C2-C3-N4-H14 179°; C2-C3-C5-C6 -99° | 0.0 |
| 2 | C1-C2-C3-N4 -62°; C2-C3-N4-H14 -178°; C2-C3-C5-C6 -96° | 0.1 |
| 3 | C1-C2-C3-N4 62°; C2-C3-N4-H14 51°; C2-C3-C5-C6 157° | 2.3 |
| 4 | C1-C2-C3-N4 -175°; C2-C3-N4-H14 56°; C2-C3-C5-C6 147° | 2.5 |
| 5 | C1-C2-C3-N4 62°; C2-C3-N4-H14 179°; C2-C3-C5-C6 -93° | 3.9 |